# Computed bond dissociation enthalpy by substituent (gas phase, 298.15 K, from a machine-learned potential, ±2 kJ/mol)

| substituent | molecule | product | bond dissociation enthalpy (kJ/mol) |
| --- | --- | --- | --- |
| tert-butyl | C#Cc1ccc(C(C)(C)C)cn1 | C#Cc1c[c]c(C(C)(C)C)cn1 + [H] | 465 |
| vinyl | C#Cc1ccc(C=C)cn1 | C#Cc1c[c]c(C=C)cn1 + [H] | 468 |
| ethynyl | C#Cc1ccc(C#C)nc1 | C#Cc1[c]cc(C#C)nc1 + [H] | 476 |
| carboxy | C#Cc1ccc(C(=O)O)cn1 | C#Cc1c[c]c(C(=O)O)cn1 + [H] | 476 |
| cyano | C#Cc1ccc(C#N)cn1 | C#Cc1c[c]c(C#N)cn1 + [H] | 478 |